Interaction energies (calculated, isolated molecules, molecules kept rigid in the shapes that they have in contact, zero with the same shapes far apart, ±0.1 kcal/mol)

**C#CC[C@@H](N)O and dimethyl ether, COC, H···O**

distance (Å): energy (kcal/mol)
- 1.45: -2.1
- 1.65: -6.9
- 1.85: -8.0
- 2.05: -7.4
- 2.25: -6.4
- 2.55: -4.8
- 2.85: -3.4
- 3.35: -2.0
- 3.85: -1.2
- 4.85: -0.5
- 5.85: -0.2
- 7.85: -0.1

**C/N=C(/C)[SiH3] and acetic acid, CC(=O)O, N···H**

- 1.38: -3.5
- 1.58: -10.7
- 1.78: -12.2
- 1.98: -11.4
- 2.18: -9.8
- 2.48: -7.3
- 2.78: -5.2
- 3.28: -3.0
- 3.78: -1.8
- 4.78: -0.7
- 5.78: -0.3
- 7.78: -0.1

**ethylene, C=C and ethylene, C=C, C···C**

- 3.39: -0.5
- 3.59: -1.3
- 3.79: -1.4
- 3.99: -1.3
- 4.19: -1.1
- 4.49: -0.8
- 4.79: -0.6
- 5.29: -0.3
- 5.79: -0.2
- 6.79: -0.1
- 7.79: 0.0
- 9.79: 0.0

**SC(Cl)Cl and pyridine, c1ccncc1, S···N**

- 2.93: -3.4
- 3.13: -6.4
- 3.33: -7.1
- 3.53: -6.7
- 3.73: -5.8
- 4.03: -4.4
- 4.33: -3.3
- 4.83: -1.9
- 5.33: -1.1
- 6.33: -0.4
- 7.33: -0.2
- 9.33: -0.1

**CCC(C)(C)C and OC=O, C···H**

- 2.13: -1.4
- 2.33: -2.7
- 2.53: -3.0
- 2.73: -2.8
- 2.93: -2.5
- 3.23: -1.9
- 3.53: -1.4
- 4.03: -0.8
- 4.53: -0.5
- 5.53: -0.2
- 6.53: -0.1
- 8.53: 0.0

**OCSSCF and aniline, Nc1ccccc1, S···C**

- 3.05: -2.8
- 3.25: -5.3
- 3.45: -5.8
- 3.65: -5.5
- 3.85: -4.9
- 4.15: -3.8
- 4.45: -2.9
- 4.95: -1.8
- 5.45: -1.1
- 6.45: -0.5
- 7.45: -0.2
- 9.45: -0.1